Electron affinities of radicals, calculated (gas phase, 298.15 K, ±2 kJ/mol):

radical: anion | electron affinity (kJ/mol)
[C]#CC=C(C)c1ccc(OC)cc1: [C-]#CC=C(C)c1ccc(OC)cc1 | 284
[C]#CCC(C)=CC1CO1: [C-]#CCC(C)=CC1CO1 | 298
[C]#CCC(C)=CCN: [C-]#CCC(C)=CCN | 302
C#CCC(C)=CC[NH]: C#CCC(C)=CC[NH-] | 95